Calculated conformers of CC(=O)OCCc1cccc(O)c1 (gas phase, atoms numbered as in the SMILES, hydrogens last, machine-learned potential, ±0.1 kcal/mol)

conformer	shape	energy above the lowest (kcal/mol)
1	C1-C2-O4-C5 -179°; C2-O4-C5-C6 82°; O4-C5-C6-C7 -179°; C5-C6-C7-C8 -94°; C10-C11-O12-H24 180°	0.00
2	C1-C2-O4-C5 179°; C2-O4-C5-C6 -82°; O4-C5-C6-C7 -179°; C5-C6-C7-C8 -86°; C10-C11-O12-H24 0°	0.22
3	C1-C2-O4-C5 179°; C2-O4-C5-C6 -82°; O4-C5-C6-C7 -179°; C5-C6-C7-C8 91°; C10-C11-O12-H24 0°	0.36
4	C1-C2-O4-C5 -180°; C2-O4-C5-C6 173°; O4-C5-C6-C7 -66°; C5-C6-C7-C8 -89°; C10-C11-O12-H24 0°	0.71
5	C1-C2-O4-C5 180°; C2-O4-C5-C6 179°; O4-C5-C6-C7 -180°; C5-C6-C7-C8 87°; C10-C11-O12-H24 0°	0.75